Bond strengths of CN(CS(C)(=O)=O)C(=O)CF (computed, gas phase, 298.15 K, machine-learned potential, ±0.5 kcal/mol)

bond,radicals formed,bond dissociation enthalpy (kcal/mol)
C-F,[CH2]C(=O)N(C)CS(C)(=O)=O + fluorine atom ([F]),104.9
C-H,[CH2]S(=O)(=O)CN(C)C(=O)CF + hydrogen atom ([H]),104.2
C-H,CN([CH]S(C)(=O)=O)C(=O)CF + hydrogen atom ([H]),97.9
C-H,[CH2]N(CS(C)(=O)=O)C(=O)CF + hydrogen atom ([H]),95.8
C-H,CN(CS(C)(=O)=O)C(=O)[CH]F + hydrogen atom ([H]),94.7
C-N,C[N]C(=O)CF + [CH2]S(C)(=O)=O,93.5
C-N,methyl radical ([CH3]) + CS(=O)(=O)C[N]C(=O)CF,93.0
C-N,C[N]CS(C)(=O)=O + O=[C]CF,91.9
C-C,CN([C]=O)CS(C)(=O)=O + [CH2]F,85.0
C-S,CN(C[S](=O)=O)C(=O)CF + methyl radical ([CH3]),71.5
C-S,[CH2]N(C)C(=O)CF + C[S](=O)=O,65.3